Calculated conformers (isolated molecules, atoms numbered as in the SMILES, hydrogens last, ±0.4 kJ/mol)

**C[P@](CNCc1cccc2c1[C@H](F)CCC2)c1ccc(Cl)nc1Cl**

conformer,shape,ΔE (kJ/mol)
1,C1-P2-C3-N4 -57°; P2-C3-N4-C5 -171°; C3-N4-C5-C6 169°; N4-C5-C6-C7 115°; C1-P2-C17-C18 -4°,0.0
2,C1-P2-C3-N4 81°; P2-C3-N4-C5 58°; C3-N4-C5-C6 63°; N4-C5-C6-C7 45°; C1-P2-C17-C18 -5°,1.6
3,C1-P2-C3-N4 -170°; P2-C3-N4-C5 176°; C3-N4-C5-C6 -71°; N4-C5-C6-C7 116°; C1-P2-C17-C18 -134°,3.6
4,C1-P2-C3-N4 -54°; P2-C3-N4-C5 -166°; C3-N4-C5-C6 158°; N4-C5-C6-C7 96°; C1-P2-C17-C18 -4°,5.7
5,C1-P2-C3-N4 68°; P2-C3-N4-C5 171°; C3-N4-C5-C6 59°; N4-C5-C6-C7 -103°; C1-P2-C17-C18 -6°,6.2

**CC(C)(C)[C@]1(Br)CCc2nncnc2[C@@H](CN)CC1**

conformer,shape,ΔE (kJ/mol)
1,C1-C2-C5-Br6 -171°; C14-C15-C16-N17 -59°; C15-C16-N17-H37 -164°,0.0
2,C1-C2-C5-Br6 -170°; C14-C15-C16-N17 61°; C15-C16-N17-H37 -81°,5.3
3,C1-C2-C5-Br6 69°; C14-C15-C16-N17 -167°; C15-C16-N17-H37 -87°,6.9
4,C1-C2-C5-Br6 -171°; C14-C15-C16-N17 -65°; C15-C16-N17-H37 -81°,8.9
5,C1-C2-C5-Br6 70°; C14-C15-C16-N17 -172°; C15-C16-N17-H37 73°,9.8

**Cc1cc(F)c(/C=C/[C@](C)(CO)C(N)=O)cc1NO**

conformer,shape,ΔE (kJ/mol)
1,C4-C6-C7-C8 159°; C7-C8-C9-C10 -10°; C8-C9-C11-O12 -63°; C9-C11-O12-H31 -72°; C8-C9-C13-N14 -45°; hydrogen bond O12-H···O15 2.17 Å,0.0
2,C4-C6-C7-C8 8°; C7-C8-C9-C10 -7°; C8-C9-C11-O12 -63°; C9-C11-O12-H31 -72°; C8-C9-C13-N14 -45°; hydrogen bond O12-H···O15 2.18 Å,4.7
3,C4-C6-C7-C8 -159°; C7-C8-C9-C10 -149°; C8-C9-C11-O12 -65°; C9-C11-O12-H31 -68°; C8-C9-C13-N14 -54°; hydrogen bond O12-H···O15 2.10 Å,9.4
4,C4-C6-C7-C8 -13°; C7-C8-C9-C10 2°; C8-C9-C11-O12 -50°; C9-C11-O12-H31 72°; C8-C9-C13-N14 77°; hydrogen bond N14-H···O12 2.00 Å,13.2
5,C4-C6-C7-C8 170°; C7-C8-C9-C10 16°; C8-C9-C11-O12 176°; C9-C11-O12-H31 -177°; C8-C9-C13-N14 161°; hydrogen bond N14-H···O12 1.98 Å,20.0

**CP(C)[C@]1(C(F)(F)F)C[C@H]2COCC[C@H]21**

conformer,shape,ΔE (kJ/mol)
1,C1-P2-C4-C5 63°; P2-C4-C5-F6 -42°,0.0
2,C1-P2-C4-C5 -44°; P2-C4-C5-F6 -47°,8.9
3,C1-P2-C4-C5 -69°; P2-C4-C5-F6 -155°,9.5
4,C1-P2-C4-C5 77°; P2-C4-C5-F6 67°,10.8

**CP(C)[C@]1(C(F)(F)F)C[C@H]2COCC[C@@H]21**

conformer,shape,ΔE (kJ/mol)
1,C1-P2-C4-C5 57°; P2-C4-C5-F6 -56°; C9 on C10 equatorial; C4 on C15 equatorial,0.0
2,C1-P2-C4-C5 168°; P2-C4-C5-F6 172°; C9 on C10 equatorial; C4 on C15 equatorial,11.6
3,C1-P2-C4-C5 -78°; P2-C4-C5-F6 -53°; C9 on C10 equatorial; C4 on C15 equatorial,13.0
4,C1-P2-C4-C5 72°; P2-C4-C5-F6 176°,24.2
5,C1-P2-C4-C5 -176°; P2-C4-C5-F6 71°,27.9

**CP(C)[C@]1(C(F)(F)F)C[C@@H]2COCC[C@H]21**

conformer,shape,ΔE (kJ/mol)
1,C1-P2-C4-C5 69°; P2-C4-C5-F6 69°; C9 on C10 equatorial; C4 on C15 equatorial,0.0
2,C1-P2-C4-C5 -92°; P2-C4-C5-F6 -64°; C9 on C10 equatorial; C4 on C15 equatorial,0.9
3,C1-P2-C4-C5 -172°; P2-C4-C5-F6 65°; C9 on C10 equatorial; C4 on C15 equatorial,1.7
4,C1-P2-C4-C5 31°; P2-C4-C5-F6 174°,10.2
5,C1-P2-C4-C5 -91°; P2-C4-C5-F6 57°,10.7